Enthalpies of homolysis of O=C(OCCl)C(O)S (computed, isolated molecules, 298.15 K, some bonds left out, machine-learned potential, ±1.9 kJ/mol)

| bond | radicals formed | enthalpy of homolysis (kJ/mol) |
| --- | --- | --- |
| O-H | [O]C(S)C(=O)OCCl + hydrogen atom, [H] | 445.7 |
| C-H | O=C(O[CH]Cl)C(O)S + hydrogen atom, [H] | 419.1 |
| C-O | O=[C]C(O)S + [O]CCl | 404.8 |
| S-H | O=C(OCCl)C(O)[S] + hydrogen atom, [H] | 369.8 |
| C-C | O=[C]OCCl + O[CH]S | 356.6 |
| C-H | O=C(OCCl)[C](O)S + hydrogen atom, [H] | 346.6 |
| C-Cl | [CH2]OC(=O)C(O)S + chlorine atom, [Cl] | 343.4 |
| C-O | O=C([CH]S)OCCl + hydroxyl radical, [OH] | 337.6 |
| C-S | O=C([CH]O)OCCl + sulfanyl radical, [SH] | 243.0 |